# Binding of pairs of molecules, calculated (gas phase, best geometry found, against the relaxed molecules far apart, from a machine-learned potential, ±0.4 kJ/mol)

pair: binding energy (kJ/mol) | closest contact
- CCC(=O)SC with ethylene oxide, C1CO1: 15.3 | H···O 2.41 Å
- CC(C)CF with dimethyl ether, COC: 16.0 | H···O 2.50 Å
- CC(C)[C@@H](C)Cl with hydrogen chloride, Cl: 18.3 | Cl···H 2.36 Å
- ethanol, CCO with ammonia, N: 27.0 | H···N 1.97 Å
- CC(=N)[N+](=O)[O-] with N-methylacetamide, CNC(C)=O: 33.1 | H···O 2.49 Å
- O=CCC(O)O with methanol, CO: 36.0 | O···H 1.92 Å
- chloride, [Cl-] with furan, c1ccoc1: 37.1 | Cl···H 2.35 Å
- hydrogen fluoride, F with acrolein, C=CC=O: 41.1 | H···O 1.69 Å